Calculated proton affinity by substituent (gas phase, 298.15 K, ±0.5 kcal/mol):

substituent: molecule, product, proton affinity (kcal/mol)
trifluoromethyl: OCc1cc(C(F)(F)F)n[nH]1, OCc1cc(C(F)(F)F)[nH+][nH]1, 210.0
chloro: OCc1cc(Cl)n[nH]1, OCc1cc(Cl)[nH+][nH]1, 215.2
carboxy: O=C(O)c1cc(CO)[nH]n1, O=C(O)c1cc(CO)[nH][nH+]1, 216.1
4-nitrophenyl: O=[N+]([O-])c1ccc(-c2cc(CO)[nH]n2)cc1, O=[N+]([O-])c1ccc(-c2cc(CO)[nH][nH+]2)cc1, 216.8
mercapto: OCc1cc(S)n[nH]1, OCc1cc(S)[nH+][nH]1, 219.5
methoxycarbonyl: COC(=O)c1cc(CO)[nH]n1, COC(=O)c1cc(CO)[nH][nH+]1, 220.3
H: OCc1ccn[nH]1, OCc1cc[nH+][nH]1, 220.5
methoxy: COc1cc(CO)[nH]n1, COc1cc(CO)[nH][nH+]1, 223.7
amino: Nc1cc(CO)[nH]n1, Nc1cc(CO)[nH][nH+]1, 226.2
acetamido: CC(=O)Nc1cc(CO)[nH]n1, CC(=O)Nc1cc(CO)[nH][nH+]1, 228.5